Calculated bond strengths (gas phase, 298.15 K, ±0.02 eV):

CC1CCNC(=O)C1

bond: radicals formed, bond dissociation enthalpy (eV)
- C-C: [CH3] (methyl radical) + O=C1C[CH]CCN1, 3.871
- C-H: [CH2]C1CCNC(=O)C1 + [H] (hydrogen atom), 4.439
- C-H: C[C]1CCNC(=O)C1 + [H] (hydrogen atom), 4.215
- C-H: CC1[CH]CNC(=O)C1 + [H] (hydrogen atom), 4.335
- C-H: CC1C[CH]NC(=O)C1 + [H] (hydrogen atom), 3.944
- N-H: CC1CC[N]C(=O)C1 + [H] (hydrogen atom), 4.662
- C-H: CC1[CH]C(=O)NCC1 + [H] (hydrogen atom), 4.089

CCC1CCN(Br)C(=O)C1

- C-C: [CH3] (methyl radical) + [CH2]C1CCN(Br)C(=O)C1, 3.894
- C-C: [CH2]C (ethyl radical) + O=C1C[CH]CCN1Br, 3.828
- Br-N: CCC1CC[N]C(=O)C1 + [Br] (bromine atom), 2.330
- C-H: [CH2]CC1CCN(Br)C(=O)C1 + [H] (hydrogen atom), 4.398
- C-H: C[CH]C1CCN(Br)C(=O)C1 + [H] (hydrogen atom), 4.289
- C-H: CC[C]1CCN(Br)C(=O)C1 + [H] (hydrogen atom), 4.234
- C-H: CCC1[CH]CN(Br)C(=O)C1 + [H] (hydrogen atom), 4.350
- C-H: CCC1C[CH]N(Br)C(=O)C1 + [H] (hydrogen atom), 4.025
- C-H: CCC1[CH]C(=O)N(Br)CC1 + [H] (hydrogen atom), 4.088